## Geometry (computed, gas phase, Å, at the energy minimum)

### NC(=O)[C@]1(C=O)CCOCS1, C6H9NO3S

20
NC(=O)[C@]1(C=O)CCOCS1 C6H9NO3S
C -1.5250 1.6738 -0.0128
C -1.0406 0.1779 1.6929
C 1.2355 -1.1785 -1.1408
H -1.5567 -0.3995 2.4557
H -0.8471 2.3810 0.4736
O 2.3979 -1.4546 -0.9119
H -2.3398 2.2085 -0.4932
S -0.6241 0.8495 -1.3646
C 1.6296 0.9067 0.0776
H 0.8923 -2.5673 -2.5776
H -0.4431 0.9531 2.1746
H 2.2699 1.2348 -0.7554
N 0.4726 -1.8270 -2.0460
H -0.4646 -1.5275 -2.2451
O -2.0628 0.7818 0.9077
C -0.1544 -0.7474 0.8731
C 0.5494 -0.0861 -0.3195
O 1.7531 1.3526 1.1908
H 0.6177 -1.1596 1.5255
H -0.7597 -1.5722 0.4953

Rotational constants (GHz): 1.431, 0.863, 0.739

### NC(=O)[C@]1(CC(=O)c2cccc(CO)c2)CC[C@](F)(C(F)(F)F)C1, C16H17F4NO3

41
NC(=O)[C@]1(CC(=O)c2cccc(CO)c2)CC[C@](F)(C(F)(F)F)C1 C16H17F4NO3
H 4.6318 3.6224 1.0918
H 0.2542 -2.5481 -0.3837
C -1.5849 -0.9594 0.5509
C 3.8480 2.9000 0.9080
O 0.9559 -0.7547 -0.8270
C 3.9998 1.9817 -0.1353
C -3.4915 -1.0113 -1.0073
N -0.2825 -3.0365 0.3139
H 6.1006 1.6516 -0.3842
C 5.2516 1.9958 -0.9736
C -0.4848 0.0453 0.9138
H 0.0538 -3.9059 0.6875
H 3.0748 0.3489 -1.1857
C 1.6923 1.9677 1.4433
F -5.3484 -2.0345 -2.0449
H -3.9257 -2.3499 0.6171
H 0.8061 1.9754 2.0606
O 5.6053 3.2988 -1.4083
C -4.0164 -2.0045 -2.0301
H 2.5925 3.6061 2.4946
H -4.9745 -0.9218 0.5603
F -3.5829 -3.2372 -1.7455
H -2.9116 -0.8506 2.2876
C 1.8309 1.0467 0.4062
C -2.9004 -0.5641 1.2404
C 2.7025 2.8932 1.6902
H -1.6522 -0.0216 -1.4310
H -0.2133 -0.0697 1.9671
H -1.5045 -1.7657 -1.5069
F -3.6022 -1.7038 -3.2617
C -1.9601 -0.9504 -0.9536
H 4.8871 3.6362 -1.9478
C -3.9591 -1.2797 0.4121
H 5.1352 1.3125 -1.8183
C 2.9883 1.0653 -0.3794
F -3.9791 0.2280 -1.4116
O -1.6856 -2.8404 2.0662
C 0.7840 0.0331 0.0874
C -1.1944 -2.3671 1.0560
H -0.9028 1.0528 0.8237
H -3.0377 0.5156 1.1569

Rotational constants (GHz): 0.487, 0.099, 0.095